## Computed bond dissociation enthalpies (isolated molecules, 298.15 K, machine-learned potential, ±0.5 kcal/mol)

### C#Cc1csc(Cl)n1

| bond | radicals formed | bond dissociation enthalpy (kcal/mol) |
| --- | --- | --- |
| C-Cl | C#Cc1cs[c]n1 + [Cl] | 92.9 |
| C-H | C#Cc1[c]sc(Cl)n1 + [H] | 119.2 |
| C-H | [C]#Cc1csc(Cl)n1 + [H] | 131.2 |
| C-C | [C]#C + Clc1n[c]cs1 | 140.2 |

### CC(=O)CC(=O)CC=O

| bond | radicals formed | bond dissociation enthalpy (kcal/mol) |
| --- | --- | --- |
| C-C | CC(=O)C[C]=O + [CH2]C=O | 77.0 |
| C-C | [CH2]C(=O)CC(C)=O + [CH]=O | 77.0 |
| C-C | C[C]=O + [CH2]C(=O)CC=O | 77.8 |
| C-C | [CH2]C(C)=O + O=[C]CC=O | 79.1 |
| C-C | [CH3] + O=[C]CC(=O)CC=O | 85.8 |
| C-H | CC(=O)CC(=O)C[C]=O + [H] | 89.5 |
| C-H | CC(=O)CC(=O)[CH]C=O + [H] | 90.1 |
| C-H | CC(=O)[CH]C(=O)CC=O + [H] | 91.3 |
| C-H | [CH2]C(=O)CC(=O)CC=O + [H] | 97.1 |

### C=CCC(=N)CCC

| bond | radicals formed | bond dissociation enthalpy (kcal/mol) |
| --- | --- | --- |
| C-C | [CH2]C=C + CCC[C]=N | 72.9 |
| C-C | [CH2]C(=N)CC=C + [CH2]C | 79.6 |
| C-H | C=C[CH]C(=N)CCC + [H] | 81.0 |
| C-C | C=CC[C]=N + [CH2]CC | 88.6 |
| C-H | C=CCC(=N)[CH]CC + [H] | 89.1 |
| C-C | [CH2]CC(=N)CC=C + [CH3] | 89.7 |
| N-H | C=CCC(=[N])CCC + [H] | 89.8 |
| C-C | [CH]=C + [CH2]C(=N)CCC | 91.4 |
| C-H | C=CCC(=N)C[CH]C + [H] | 98.1 |
| C-H | [CH2]CCC(=N)CC=C + [H] | 101.3 |
| C-H | C=[C]CC(=N)CCC + [H] | 108.2 |
| C-H | [CH]=CCC(=N)CCC + [H] | 111.5 |

### CN(C)C=NCO

| bond | radicals formed | bond dissociation enthalpy (kcal/mol) |
| --- | --- | --- |
| C-N | [CH3] + C[N]C=NCO | 80.9 |
| C-N | CN(C)C=[N] + [CH2]O | 81.0 |
| C-H | CN(C)C=N[CH]O + [H] | 82.9 |
| C-O | [CH2]N=CN(C)C + [OH] | 86.1 |
| C-H | [CH2]N(C)C=NCO + [H] | 91.9 |
| C-N | C[N]C + [CH]=NCO | 92.6 |
| C-H | CN(C)[C]=NCO + [H] | 100.0 |
| O-H | CN(C)C=NC[O] + [H] | 103.8 |